**Geometry and vibrations, computed (gas phase, Å, at the energy minimum)**

COCC[C@H](Cl)c1cccs1, C8H11ClOS

22
COCC[C@H](Cl)c1cccs1 C8H11ClOS
C -0.74 -1.75 -0.65
C -1.67 2.12 1.35
C 0.01 -1.74 -2.84
C 1.60 0.58 0.85
C -1.05 -2.01 -2.02
O -0.54 1.31 1.57
H -2.39 1.90 2.14
H 0.02 1.34 -0.42
H -2.00 -2.38 -2.37
S 1.37 -1.18 -1.96
H 2.03 0.80 1.82
H 2.37 0.73 0.09
H -2.13 1.90 0.38
C 0.53 -1.30 -0.46
H 0.79 2.56 0.62
Cl 2.56 -1.92 1.22
H 0.07 -1.85 -3.91
H -1.43 -1.89 0.17
C 1.15 -0.87 0.82
H -1.41 3.18 1.38
C 0.44 1.52 0.58
H 0.42 -1.05 1.62

Vibrational wavenumbers, cm⁻¹: 24, 38, 86, 106, 111, 160, 208, 236, 284, 310, 337, 422, 525, 543, 587, 602, 656, 712, 760, 784, 845, 853, 875, 915, 924, 1034, 1060, 1076, 1102, 1106, 1171, 1184, 1200, 1218, 1231, 1252, 1272, 1297, 1349, 1376, 1408, 1424, 1477, 1482, 1484, 1500, 1512, 1528, 1579, 2986, 2996, 3023, 3052, 3058, 3111, 3131, 3142, 3211, 3226, 3256
Zero-point energy: 110.7 kcal/mol
Entropy at 298.15 K (vibrations below 60 cm^-1 counted as 60): 453.9 J/(mol K)
Rotational constants (GHz): 0.924, 0.670, 0.467

COc1ccc([C@H](Cl)CC(C)=O)cc1, C11H13ClO2

27
COc1ccc([C@H](Cl)CC(C)=O)cc1 C11H13ClO2
C 2.13 -0.67 -0.92
H -0.74 2.04 -2.85
H -3.82 -0.67 1.58
H -0.22 -1.98 -0.99
H 0.05 1.03 2.90
H -3.14 -1.98 2.58
H 1.97 -1.51 -1.60
H 0.72 2.92 -2.30
C 1.02 -0.60 0.08
H 1.99 0.81 1.37
H -0.17 1.93 -1.15
H -2.13 -1.78 0.53
O -2.16 -0.16 2.72
C -0.15 -1.32 -0.14
C 0.13 2.00 -2.20
C 2.26 0.61 -1.74
C 0.01 0.38 2.04
C -1.16 -0.35 1.82
H 3.09 0.52 -2.44
C -3.34 -0.91 2.54
C 0.98 0.81 -2.54
H -4.00 -0.63 3.35
Cl 3.71 -1.00 -0.11
O 0.66 0.00 -3.38
C 1.08 0.26 1.18
C -1.24 -1.21 0.72
H 2.45 1.45 -1.07

Vibrational wavenumbers, cm⁻¹: 27, 38, 47, 82, 108, 135, 153, 171, 199, 230, 273, 276, 358, 388, 412, 431, 455, 522, 550, 559, 591, 645, 712, 743, 783, 822, 829, 846, 860, 926, 952, 981, 986, 1030, 1054, 1076, 1083, 1129, 1169, 1183, 1196, 1214, 1227, 1234, 1259, 1288, 1319, 1339, 1348, 1383, 1396, 1457, 1469, 1480, 1482, 1483, 1507, 1518, 1555, 1630, 1664, 1772, 3024, 3034, 3062, 3094, 3104, 3114, 3128, 3162, 3163, 3181, 3183, 3207, 3223
Zero-point energy: 136.8 kcal/mol
Entropy at 298.15 K (vibrations below 60 cm^-1 counted as 60): 502.3 J/(mol K)
Rotational constants (GHz): 0.886, 0.372, 0.303

COc1ccc([C@H](Cl)Cc2ccc(Cl)cc2)cc1, C15H14Cl2O

32
COc1ccc([C@H](Cl)Cc2ccc(Cl)cc2)cc1 C15H14Cl2O
H 1.38 -3.56 0.99
H -2.73 2.01 -1.65
C 0.18 -0.39 2.82
H 0.73 -2.27 -1.50
H -1.94 -2.31 -0.05
H -0.82 -3.66 -0.16
H 2.70 -2.65 2.88
C 1.04 -2.67 1.50
H -2.56 -0.46 -1.75
H 1.03 4.31 -1.97
H -0.05 5.48 -1.18
C -0.63 2.30 -1.37
H 1.67 -0.17 -1.19
C -1.77 1.52 -1.55
C 0.31 4.46 -1.16
C 1.35 -1.02 3.21
C -0.31 -1.98 -1.41
Cl -1.15 -2.76 -2.80
H 1.51 2.27 -1.10
C 0.61 1.69 -1.24
C -0.13 -2.05 1.08
C 0.70 0.30 -1.30
C -0.56 -0.90 1.76
H 0.80 4.26 -0.20
O -0.83 3.64 -1.33
Cl 2.27 -0.38 4.52
C -1.67 0.14 -1.60
C 1.79 -2.17 2.56
H -0.15 0.50 3.34
C -0.43 -0.49 -1.47
C -0.89 -2.57 -0.11
H -1.46 -0.40 1.44

Vibrational wavenumbers, cm⁻¹: 17, 31, 42, 55, 77, 102, 144, 149, 182, 208, 256, 266, 274, 327, 372, 377, 415, 418, 424, 438, 461, 527, 550, 564, 642, 643, 668, 706, 733, 742, 792, 823, 825, 838, 841, 847, 870, 946, 959, 970, 981, 982, 1029, 1036, 1049, 1082, 1118, 1120, 1129, 1175, 1183, 1196, 1197, 1214, 1228, 1229, 1248, 1288, 1310, 1324, 1338, 1338, 1347, 1380, 1438, 1456, 1480, 1491, 1507, 1517, 1531, 1555, 1621, 1631, 1646, 1664, 3023, 3056, 3092, 3093, 3114, 3161, 3172, 3175, 3180, 3182, 3206, 3211, 3212, 3221
Zero-point energy: 158.2 kcal/mol
Entropy at 298.15 K (vibrations below 60 cm^-1 counted as 60): 549.3 J/(mol K)
Rotational constants (GHz): 0.370, 0.239, 0.158